## Computed tautomers (gas phase, 298.15 K, ±0.5 kcal/mol)

| tautomer A | tautomer B | ΔH (A to B) (kcal/mol) | ΔG (A to B) (kcal/mol) |
| --- | --- | --- | --- |
| CC(=O)NCC(=O)Cc1ccccc1 | CC(O)=NC=C(O)Cc1ccccc1 | 16.2 | 16.9 |
| CC(=O)NCC(=O)Cc1ccccc1 | CC(=O)NCC(O)=Cc1ccccc1 | 5.2 | 6.4 |
| CC(=O)NCC(=O)Cc1ccccc1 | CC(O)=NCC(=O)Cc1ccccc1 | 14.5 | 16.0 |
| CC(=O)NCC(=O)Cc1ccccc1 | C=C(O)NCC(=O)Cc1ccccc1 | 25.1 | 26.0 |
| CC(=O)OCC(=O)CBr | CC(=O)OCC(O)=CBr | 7.8 | 8.5 |
| CC(=O)OCC(=O)CBr | C=C(O)OCC(=O)CBr | 26.2 | 27.0 |
| CC(=O)OCC(=O)CBr | C=C(O)OC=C(O)CBr | 33.8 | 34.3 |
| CC(=O)OCC(=O)CBr | CC(=O)OC=C(O)CBr | 8.0 | 7.8 |
| CC(=O)OCC(=O)CC(C)(C)C | C=C(O)OCC(=O)CC(C)(C)C | 27.4 | 28.3 |
| CC(=O)OCC(=O)CC(C)(C)C | C=C(O)OCC(O)=CC(C)(C)C | 37.8 | 37.7 |
| CC(=O)OCC(=O)CC(C)(C)C | CC(=O)OCC(O)=CC(C)(C)C | 9.2 | 9.2 |
| CC(=O)OCC(=O)CC(C)(C)C | CC(=O)OC=C(O)CC(C)(C)C | 9.7 | 9.1 |
| CC(=O)OCC(=O)CC(C)C | C=C(O)OC=C(O)CC(C)C | 34.3 | 34.7 |
| CC(=O)OCC(=O)CC(C)C | C=C(O)OCC(O)=CC(C)C | 36.7 | 37.1 |
| CC(=O)OCC(=O)CC(C)C | CC(=O)OC=C(O)CC(C)C | 9.0 | 8.7 |
| CC(=O)OCC(=O)CC(C)C | CC(=O)OCC(O)=CC(C)C | 10.5 | 10.9 |
| CC(=O)OCC(=O)CC(N)=O | C=C(O)OCC(=O)CC(N)=O | 26.1 | 26.6 |
| CC(=O)OCC(=O)CC(N)=O | CC(=O)OC=C(O)CC(=N)O | 22.2 | 21.2 |
| CC(=O)OCC(=O)CC(N)=O | C=C(O)OCC(=O)CC(=N)O | 40.2 | 40.1 |
| CC(=O)OCC(=O)CC(N)=O | C=C(O)OC=C(O)CC(=N)O | 48.5 | 48.2 |
| CC(=O)OCC(=O)CCN | C=C(O)OC=C(O)CCN | 35.7 | 35.9 |
| CC(=O)OCC(=O)CCN | C=C(O)OCC(=O)CCN | 26.9 | 28.0 |
| CC(=O)OCC(=O)CCN | CC(=O)OC=C(O)CCN | 9.9 | 9.5 |
| CC(=O)OCC(=O)CCN | CC(=O)OCC(O)=CCN | 8.3 | 8.0 |